Effects of one substituent (computed, gas phase, 298.15 K, from a machine-learned potential, ±2 kJ/mol)

Bond dissociation enthalpy

| substituent | molecule | product | bond dissociation enthalpy (kJ/mol) |
| --- | --- | --- | --- |
| carbamoyl | C=C(C)c1ccc(C(N)=O)cc1 | C=C(C)c1c[c]c(C(N)=O)cc1 + [H] | 463.0 |
| trimethylsilyl | C=C(C)c1ccc([Si](C)(C)C)cc1 | C=C(C)c1c[c]c([Si](C)(C)C)cc1 + [H] | 463.6 |
| dimethylamino | C=C(C)c1ccc(N(C)C)cc1 | C=C(C)c1c[c]c(N(C)C)cc1 + [H] | 464.2 |
| acetamido | C=C(C)c1ccc(NC(C)=O)cc1 | C=C(C)c1c[c]c(NC(C)=O)cc1 + [H] | 471.5 |
| propargyl | C#CCc1ccc(C(=C)C)cc1 | C#CCc1[c]cc(C(=C)C)cc1 + [H] | 471.9 |
| cyano | C=C(C)c1ccc(C#N)cc1 | C=C(C)c1c[c]c(C#N)cc1 + [H] | 478.4 |
| fluoro | C=C(C)c1ccc(F)cc1 | C=C(C)c1c[c]c(F)cc1 + [H] | 481.0 |

Proton affinity

| substituent | molecule | product | proton affinity (kJ/mol) |
| --- | --- | --- | --- |
| bromo | COCOC(=O)NCBr | COCOC(=[OH+])NCBr | 855.5 |
| hydroxy | COCOC(=O)NCO | COCOC(=[OH+])NCO | 873.8 |
| methylsulfonyl | COCOC(=O)NCS(C)(=O)=O | COCOC(=[OH+])NCS(C)(=O)=O | 874.1 |
| methoxy | COCNC(=O)OCOC | COCNC(=[OH+])OCOC | 884.6 |
| methyl | CCNC(=O)OCOC | CCNC(=[OH+])OCOC | 890.8 |
| acetyl | COCOC(=O)NCC(C)=O | COCOC(=[OH+])NCC(C)=O | 899.4 |
| carbamoyl | COCOC(=O)NCC(N)=O | COCOC(=[OH+])NCC(N)=O | 915.5 |
| acetamido | COCOC(=O)NCNC(C)=O | COCOC(=[OH+])NCNC(C)=O | 934.4 |